Computed reaction enthalpies from bond strengths (isolated molecules, 298.15 K, bond dissociation enthalpies in kcal/mol, ±0.7 kcal/mol):

CC1CSC([N+](=O)[O-])Cc2cc([N+](=O)[O-])c(OC#N)nc21 + chlorine (ClCl) -> hydrogen chloride (Cl) + CC1CSC([N+](=O)[O-])Cc2c1nc(OC#N)c([N+](=O)[O-])c2Cl
Broken: H-C in CC1CSC([N+](=O)[O-])Cc2cc([N+](=O)[O-])c(OC#N)nc21 116.4, Cl-Cl in chlorine (ClCl) 57.8
Formed: H-Cl in hydrogen chloride (Cl) 103.0, C-Cl in CC1CSC([N+](=O)[O-])Cc2c1nc(OC#N)c([N+](=O)[O-])c2Cl 94.0
ΔH = 174.2 - 197.0 = -22.8 kcal/mol

CCCOc1cccc(C(=O)OC)c1 + ammonia (N) -> CON + CCCOc1cccc(C=O)c1
Broken: O-C in CCCOc1cccc(C(=O)OC)c1 100.4, N-H in ammonia (N) 107.2
Formed: O-N in CON 55.3, C-H in CCCOc1cccc(C=O)c1 91.2
ΔH = 207.6 - 146.5 = 61.1 kcal/mol